Deprotonation enthalpies (calculated, gas phase, 298.15 K, ±2 kJ/mol):

OC=Cc1ccc(F)cc1

| ion formed | atom | deprotonation enthalpy (kJ/mol) |
| --- | --- | --- |
| [O-]C=Cc1ccc(F)cc1 | O | 1420 |

OC=Cc1cccs1

| ion formed | atom | deprotonation enthalpy (kJ/mol) |
| --- | --- | --- |
| [O-]C=Cc1cccs1 | O | 1427 |

OCC=CC(F)(F)F

| ion formed | atom | deprotonation enthalpy (kJ/mol) |
| --- | --- | --- |
| [O-]CC=CC(F)(F)F | O | 1514 |

OCC=COC(F)(F)F

| ion formed | atom | deprotonation enthalpy (kJ/mol) |
| --- | --- | --- |
| [O-]CC=COC(F)(F)F | O | 1526 |